Conformers, calculated (isolated molecules, atoms numbered as in the SMILES, hydrogens last, from a machine-learned potential, ±0.1 kcal/mol)

Br/C(=C/C1CCCC1)[C@@H]1CCc2cc[nH]c21:

{"conformer": "1", "shape": "C2-C3-C4-C5 -118°; Br1-C2-C9-C10 66°", "delta_e_kcal_per_mol": 0.00}
{"conformer": "2", "shape": "C2-C3-C4-C5 -119°; Br1-C2-C9-C10 65°", "delta_e_kcal_per_mol": 0.02}
{"conformer": "3", "shape": "C2-C3-C4-C5 -126°; Br1-C2-C9-C10 60°", "delta_e_kcal_per_mol": 0.29}
{"conformer": "4", "shape": "C2-C3-C4-C5 125°; Br1-C2-C9-C10 -104°", "delta_e_kcal_per_mol": 0.49}

Br[C@@H](c1c2ncncc2cc2ccnnc12)n1cncn1:

{"conformer": "1", "shape": "Br1-C2-C3-C4 -110°; Br1-C2-N17-C18 -32°", "delta_e_kcal_per_mol": 0.00}
{"conformer": "2", "shape": "Br1-C2-C3-C4 72°; Br1-C2-N17-C18 -23°", "delta_e_kcal_per_mol": 0.19}
{"conformer": "3", "shape": "Br1-C2-C3-C4 76°; Br1-C2-N17-C18 -2°", "delta_e_kcal_per_mol": 0.21}

Br[C@@H](c1nnon1)[C@@H](/C=N\[C@H]1C[C@H]2CCCC[C@H]2C1)n1cncn1:

{"conformer": "1", "shape": "Br1-C2-C3-N4 62°; Br1-C2-C8-C9 61°; C2-C8-C9-N10 -172°; C9-N10-C11-C12 140°; C2-C8-N20-C21 -85°; C12 on C13 equatorial; C19 on C18 axial", "delta_e_kcal_per_mol": 0.00}
{"conformer": "2", "shape": "Br1-C2-C3-N4 62°; Br1-C2-C8-C9 59°; C2-C8-C9-N10 -159°; C9-N10-C11-C12 89°; C2-C8-N20-C21 -99°; C12 on C13 equatorial; C19 on C18 axial", "delta_e_kcal_per_mol": 1.00}
{"conformer": "3", "shape": "Br1-C2-C3-N4 61°; Br1-C2-C8-C9 61°; C2-C8-C9-N10 -171°; C9-N10-C11-C12 130°; C2-C8-N20-C21 -90°", "delta_e_kcal_per_mol": 2.95}
{"conformer": "4", "shape": "Br1-C2-C3-N4 -82°; Br1-C2-C8-C9 59°; C2-C8-C9-N10 -136°; C9-N10-C11-C12 94°; C2-C8-N20-C21 125°", "delta_e_kcal_per_mol": 3.67}
{"conformer": "5", "shape": "Br1-C2-C3-N4 -136°; Br1-C2-C8-C9 172°; C2-C8-C9-N10 -168°; C9-N10-C11-C12 141°; C2-C8-N20-C21 -83°; C12 on C13 equatorial; C19 on C18 axial", "delta_e_kcal_per_mol": 3.86}

Br[C@@H](c1nnon1)[C@H](/C=N/C1C[C@H]2CCCC[C@@H]2C1)n1cncn1:

{"conformer": "1", "shape": "Br1-C2-C3-N4 -93°; Br1-C2-C8-C9 176°; C2-C8-C9-N10 -4°; C9-N10-C11-C12 123°; C2-C8-N20-C21 65°; C12 on C13 equatorial; C19 on C18 equatorial", "delta_e_kcal_per_mol": 0.00}
{"conformer": "2", "shape": "Br1-C2-C3-N4 86°; Br1-C2-C8-C9 -180°; C2-C8-C9-N10 -5°; C9-N10-C11-C12 126°; C2-C8-N20-C21 65°; C12 on C13 equatorial; C19 on C18 equatorial", "delta_e_kcal_per_mol": 0.13}
{"conformer": "3", "shape": "Br1-C2-C3-N4 86°; Br1-C2-C8-C9 179°; C2-C8-C9-N10 -6°; C9-N10-C11-C12 -123°; C2-C8-N20-C21 65°; C12 on C13 equatorial; C19 on C18 equatorial", "delta_e_kcal_per_mol": 0.14}
{"conformer": "4", "shape": "Br1-C2-C3-N4 87°; Br1-C2-C8-C9 179°; C2-C8-C9-N10 -7°; C9-N10-C11-C12 121°; C2-C8-N20-C21 65°; C12 on C13 equatorial; C19 on C18 equatorial", "delta_e_kcal_per_mol": 0.18}
{"conformer": "5", "shape": "Br1-C2-C3-N4 -119°; Br1-C2-C8-C9 178°; C2-C8-C9-N10 98°; C9-N10-C11-C12 115°; C2-C8-N20-C21 -118°; C12 on C13 equatorial; C19 on C18 equatorial", "delta_e_kcal_per_mol": 0.23}

Br[C@@]1(CCC[C@@H]2CSc3csnc32)CCCO1:

{"conformer": "1", "shape": "Br1-C2-C3-C4 -67°; C2-C3-C4-C5 178°; C3-C4-C5-C6 -62°; C4-C5-C6-C7 -56°", "delta_e_kcal_per_mol": 0.00}
{"conformer": "2", "shape": "Br1-C2-C3-C4 -66°; C2-C3-C4-C5 180°; C3-C4-C5-C6 -180°; C4-C5-C6-C7 -65°", "delta_e_kcal_per_mol": 0.04}
{"conformer": "3", "shape": "Br1-C2-C3-C4 67°; C2-C3-C4-C5 179°; C3-C4-C5-C6 -176°; C4-C5-C6-C7 -167°", "delta_e_kcal_per_mol": 0.09}
{"conformer": "4", "shape": "Br1-C2-C3-C4 65°; C2-C3-C4-C5 177°; C3-C4-C5-C6 -178°; C4-C5-C6-C7 -65°", "delta_e_kcal_per_mol": 0.24}
{"conformer": "5", "shape": "Br1-C2-C3-C4 -68°; C2-C3-C4-C5 173°; C3-C4-C5-C6 56°; C4-C5-C6-C7 171°", "delta_e_kcal_per_mol": 0.30}

Br[C@@]1(CCC[C@H]2CSc3csnc32)CCCO1:

{"conformer": "1", "shape": "Br1-C2-C3-C4 -52°; C2-C3-C4-C5 -54°; C3-C4-C5-C6 -56°; C4-C5-C6-C7 174°", "delta_e_kcal_per_mol": 0.00}
{"conformer": "2", "shape": "Br1-C2-C3-C4 68°; C2-C3-C4-C5 180°; C3-C4-C5-C6 -52°; C4-C5-C6-C7 -178°", "delta_e_kcal_per_mol": 0.10}
{"conformer": "3", "shape": "Br1-C2-C3-C4 -63°; C2-C3-C4-C5 -173°; C3-C4-C5-C6 67°; C4-C5-C6-C7 60°", "delta_e_kcal_per_mol": 0.43}
{"conformer": "4", "shape": "Br1-C2-C3-C4 -66°; C2-C3-C4-C5 -178°; C3-C4-C5-C6 -178°; C4-C5-C6-C7 177°", "delta_e_kcal_per_mol": 0.56}
{"conformer": "5", "shape": "Br1-C2-C3-C4 169°; C2-C3-C4-C5 54°; C3-C4-C5-C6 56°; C4-C5-C6-C7 70°", "delta_e_kcal_per_mol": 1.16}